Isomers, calculated (isolated molecules, 298.15 K):

C16H25ClN6O (±4 kJ/mol):

| isomer | relative enthalpy (kJ/mol) |
| --- | --- |
| CC(C)c1cnc(/N=N/[C@@H]2C[C@H]3NC[C@@H](Cl)[C@@]3(CCO)CN2)cn1 | 126.4 |
| CN(c1ncccc1C(=O)N1CCC[C@@H](NN)C1)[C@@H]1CC[C@@H](Cl)N1 | 0.0 |

C16H22FNO4S2 (±1.4 kJ/mol):

| isomer | relative enthalpy (kJ/mol) |
| --- | --- |
| C#C[C@@H]1CN[C@@H](C(=O)O[C@H]2C[C@@H](F)[C@H]3C[C@H](S)C[C@@H]32)[C@@H]1S(C)(=O)=O | 36.5 |
| C#C[C@@H]1CN[C@@H](C(=O)O[C@@H]2C[C@@H](F)[C@H]3C[C@@H](S)C[C@@H]32)[C@@H]1S(C)(=O)=O | 33.0 |
| C#C[C@@H]1CN[C@@H](C(=O)O[C@@H]2C[C@@H](F)[C@@H]3C[C@@H](S)C[C@@H]32)[C@H]1S(C)(=O)=O | 0.8 |
| C#C[C@@H]1CN[C@@H](C(=O)O[C@H]2C[C@@H](F)[C@@H]3C[C@H](S)C[C@@H]32)[C@H]1S(C)(=O)=O | 0.0 |